Isomers of C16H22BrN3O2S, computed (gas phase, 298.15 K, machine-learned potential, ±0.3 kcal/mol):

isomer	ΔH relative to the lowest isomer listed (kcal/mol)
CN(CS[C@]1(C(=O)O)CNCC[C@H]2CC[C@@H]21)c1ccc(Br)cn1	0.0
CN(CS[C@]1(C(=O)O)CNCC[C@@H]2CC[C@@H]21)c1ccc(Br)cn1	0.9
CN(CS[C@]1(C(=O)O)CNCC[C@@H]2CC[C@H]21)c1ccc(Br)cn1	0.9
CN(CS[C@]1(C(=O)O)CNCC[C@H]2CC[C@H]21)c1ccc(Br)cn1	1.3